**Geometry and vibrations, computed (isolated molecules, Å, at the energy minimum)**

C#Cc1cc(C(C)(C)C)c(C(C)(C)C)nn1, C14H20N2

Harmonic vibrations (cm^-1): 30, 37, 96, 112, 137, 165, 181, 192, 232, 242, 252, 269, 279, 280, 299, 318, 337, 360, 374, 396, 404, 429, 451, 486, 495, 523, 544, 553, 594, 641, 643, 666, 670, 720, 807, 820, 849, 926, 936, 944, 950, 954, 958, 965, 976, 1044, 1049, 1051, 1056, 1100, 1133, 1157, 1204, 1236, 1240, 1245, 1252, 1266, 1288, 1361, 1397, 1398, 1402, 1408, 1413, 1435, 1441, 1480, 1486, 1493, 1495, 1500, 1504, 1508, 1512, 1516, 1522, 1531, 1538, 1546, 1614, 2174, 3036, 3037, 3039, 3039, 3044, 3047, 3102, 3103, 3104, 3110, 3113, 3116, 3121, 3142, 3167, 3180, 3191, 3217, 3248, 3462
Zero-point energy: 814 kJ/mol
Entropy at 298.15 K (vibrations below 60 cm^-1 counted as 60): 533.9 J/(mol K)
Rotational constants (GHz): 0.686, 0.446, 0.308

36
C14H20N2
C 0.64 0.02 -5.47
C 0.60 0.22 -4.28
C 0.53 0.43 -2.87
C 0.06 -0.57 -2.02
C -0.01 -0.38 -0.65
C -0.41 -1.62 0.18
C -1.91 -1.59 0.54
C 0.48 -1.81 1.42
C -0.21 -2.92 -0.63
C 0.31 0.95 -0.23
C 0.23 1.63 1.16
C 0.05 3.15 0.96
C -0.94 1.21 2.05
C 1.58 1.45 1.89
N 0.83 1.82 -1.11
N 0.97 1.60 -2.40
H 0.68 -0.15 -6.52
H -0.21 -1.51 -2.47
H -2.19 -0.72 1.12
H -2.17 -2.48 1.10
H -2.50 -1.58 -0.38
H 0.18 -2.72 1.93
H 1.52 -1.91 1.12
H 0.42 -0.99 2.13
H -0.38 -3.76 0.04
H 0.80 -2.99 -1.02
H -0.92 -3.02 -1.45
H -0.08 3.60 1.95
H 0.90 3.61 0.47
H -0.84 3.36 0.37
H -0.92 0.18 2.38
H -0.94 1.84 2.94
H -1.89 1.39 1.53
H 1.82 0.41 2.09
H 1.55 1.98 2.84
H 2.38 1.87 1.28

C#Cc1cc([C@H](C)COc2n[nH]c(Cl)n2)cc2[nH]ncc12, C14H12ClN5O

Harmonic vibrations (cm^-1): 26, 33, 45, 68, 69, 108, 129, 156, 180, 194, 218, 244, 253, 274, 305, 349, 369, 371, 384, 413, 427, 465, 483, 485, 497, 518, 547, 601, 618, 629, 655, 669, 673, 682, 702, 742, 762, 767, 788, 864, 868, 877, 903, 943, 955, 968, 994, 1022, 1042, 1062, 1081, 1110, 1118, 1144, 1175, 1197, 1222, 1250, 1265, 1296, 1314, 1325, 1329, 1359, 1372, 1393, 1399, 1408, 1423, 1450, 1475, 1493, 1497, 1506, 1518, 1536, 1548, 1586, 1626, 1662, 2161, 3024, 3044, 3072, 3119, 3131, 3132, 3178, 3213, 3260, 3459, 3679, 3693
Zero-point energy: 650 kJ/mol
Entropy at 298.15 K (vibrations below 60 cm^-1 counted as 60): 570.5 J/(mol K)
Rotational constants (GHz): 0.383, 0.292, 0.250

33
C14H12ClN5O
C -3.80 -1.46 0.08
C -2.67 -1.16 0.38
C -1.32 -0.83 0.73
C -0.84 0.47 0.62
C 0.50 0.79 0.90
C 1.04 2.17 0.58
C 0.05 3.30 0.82
C 1.59 2.22 -0.85
O 0.56 2.07 -1.83
C 0.21 0.81 -2.13
N -0.98 0.56 -2.62
N -0.93 -0.79 -2.77
C 0.26 -1.25 -2.35
Cl 0.65 -2.90 -2.33
N 1.03 -0.26 -1.96
C 1.38 -0.18 1.34
C 0.90 -1.49 1.46
N 1.50 -2.65 1.83
N 0.66 -3.71 1.78
C -0.50 -3.23 1.38
C -0.43 -1.83 1.16
H -4.80 -1.70 -0.18
H -1.52 1.23 0.27
H 1.91 2.33 1.22
H 0.54 4.27 0.72
H -0.77 3.27 0.10
H -0.37 3.24 1.83
H 2.35 1.46 -1.00
H 2.01 3.21 -1.05
H -1.74 -1.32 -3.06
H 2.42 0.06 1.54
H 2.46 -2.80 2.09
H -1.34 -3.89 1.27